Computed positions (Å), relaxed molecules. Atoms in the order of the SMILES, hydrogens last

# Cc1ccc(/C=C/C(F)F)cc1

atom  x (Å)   y (Å)   z (Å)
C1    -3.871  -0.768  -0.013
C2    -2.387  -0.547  0.049
C3    -1.770  0.423   -0.744
C4    -0.405  0.650   -0.670
C5    0.395   -0.091  0.206
C6    1.843   0.103   0.316
C7    2.601   0.903   -0.438
C8    4.063   1.012   -0.217
F9    4.744   0.675   -1.348
F10   4.406   2.303   0.060
C11   -0.223  -1.059  1.001
C12   -1.590  -1.284  0.921
H13   -4.113  -1.827  0.060
H14   -4.372  -0.258  0.811
H15   -4.287  -0.384  -0.943
H16   -2.369  1.008   -1.430
H17   0.038   1.412   -1.296
H18   2.330   -0.475  1.095
H19   2.204   1.506   -1.244
H20   4.426   0.385   0.597
H21   0.379   -1.644  1.684
H22   -2.044  -2.045  1.545

Bonds of each atom but hydrogen, with their lengths:
C1: C2 1.502, H13 1.089, H14 1.091, H15 1.089
C2: C1 1.502, C3 1.397, C12 1.392
C3: C2 1.397, C4 1.386, H16 1.082
C4: C3 1.386, C5 1.399, H17 1.081
C5: C4 1.399, C6 1.465, C11 1.397
C6: C5 1.465, C7 1.335, H18 1.085
C7: C6 1.335, C8 1.483, H19 1.082
C8: C7 1.483, F9 1.363, F10 1.364, H20 1.090
F9: C8 1.363
F10: C8 1.364
C11: C5 1.397, C12 1.388, H21 1.082
C12: C2 1.392, C11 1.388, H22 1.084

# CC(C)[C@H]1C[C@H]1C(C)(C)C

atom  x (Å)   y (Å)   z (Å)
C1    -2.224  -0.324  2.333
C2    -1.184  0.259   1.382
C3    -0.574  1.524   1.973
C4    -0.129  -0.786  1.103
C5    -0.375  -1.858  0.075
C6    0.768   -0.897  -0.109
C7    0.927   0.022   -1.314
C8    1.336   -0.862  -2.496
C9    -0.325  0.802   -1.709
C10   2.056   1.012   -1.024
H11   -2.681  -1.219  1.911
H12   -1.760  -0.600  3.283
H13   -3.013  0.399   2.544
H14   -1.691  0.512   0.451
H15   -0.059  1.293   2.908
H16   -1.342  2.267   2.190
H17   0.153   1.973   1.297
H18   0.350   -1.129  2.015
H19   -0.160  -2.890  0.309
H20   -1.245  -1.712  -0.552
H21   1.729   -1.335  0.145
H22   1.539   -0.253  -3.378
H23   0.542   -1.567  -2.740
H24   2.235   -1.433  -2.261
H25   -0.575  1.565   -0.976
H26   -0.147  1.304   -2.661
H27   -1.188  0.148   -1.840
H28   2.231   1.662   -1.883
H29   2.986   0.484   -0.807
H30   1.817   1.639   -0.165

Bonds of each atom but hydrogen, with their lengths:
C1: C2 1.525, H11 1.090, H12 1.093, H13 1.091
C2: C1 1.525, C3 1.524, C4 1.511, H14 1.090
C3: C2 1.524, H15 1.092, H16 1.090, H17 1.090
C4: C2 1.511, C5 1.505, C6 1.512, H18 1.086
C5: C4 1.505, C6 1.505, H19 1.080, H20 1.082
C6: C4 1.512, C5 1.505, C7 1.524, H21 1.086
C7: C6 1.524, C8 1.532, C9 1.527, C10 1.529
C8: C7 1.532, H22 1.091, H23 1.089, H24 1.091
C9: C7 1.527, H25 1.087, H26 1.091, H27 1.091
C10: C7 1.529, H28 1.091, H29 1.091, H30 1.090

# C#C[C@H](F)C[S@](C)=O

atom  x (Å)   y (Å)   z (Å)
C1    3.491   -0.548  0.054
C2    2.469   0.088   0.035
C3    1.211   0.828   -0.002
F4    1.215   1.805   0.986
C5    0.024   -0.085  0.235
S6    -1.503  0.853   -0.035
C7    -2.592  -0.570  0.068
O8    -1.458  1.264   -1.459
H9    4.400   -1.096  0.072
H10   1.096   1.337   -0.959
H11   0.036   -0.898  -0.492
H12   0.043   -0.478  1.250
H13   -2.529  -1.005  1.064
H14   -2.305  -1.289  -0.698
H15   -3.598  -0.208  -0.118

Bonds of each atom but hydrogen, with their lengths:
C1: C2 1.204, H9 1.062
C2: C1 1.204, C3 1.460
C3: C2 1.460, F4 1.389, C5 1.516, H10 1.090
F4: C3 1.389
C5: C3 1.516, S6 1.812, H11 1.091, H12 1.089
S6: C5 1.812, C7 1.795, O8 1.483
C7: S6 1.795, H13 1.089, H14 1.089, H15 1.085
O8: S6 1.483

# Nc1ccc(COCOCCF)cc1

atom  x (Å)   y (Å)   z (Å)
N1    -0.431  3.615   1.264
C2    -0.088  2.261   1.293
C3    -1.072  1.282   1.438
C4    -0.734  -0.065  1.394
C5    0.583   -0.472  1.210
C6    0.953   -1.924  1.107
O7    1.366   -2.301  -0.207
C8    0.322   -2.758  -1.019
O9    -0.653  -1.797  -1.290
C10   -0.165  -0.706  -2.048
C11   -1.309  0.213   -2.348
F12   -2.177  -0.367  -3.261
C13   1.563   0.511   1.077
C14   1.238   1.859   1.112
H15   -1.280  3.837   1.756
H16   0.315   4.237   1.525
H17   -2.104  1.577   1.573
H18   -1.514  -0.810  1.482
H19   1.807   -2.143  1.749
H20   0.113   -2.550  1.424
H21   0.804   -3.096  -1.940
H22   -0.211  -3.578  -0.535
H23   0.591   -0.153  -1.484
H24   0.283   -1.066  -2.980
H25   -1.870  0.428   -1.440
H26   -0.940  1.143   -2.782
H27   2.595   0.217   0.933
H28   2.012   2.607   0.999

Bonds of each atom but hydrogen, with their lengths:
N1: C2 1.397, H15 1.006, H16 1.006
C2: N1 1.397, C3 1.396, C14 1.397
C3: C2 1.396, C4 1.389, H17 1.082
C4: C3 1.389, C5 1.391, H18 1.082
C5: C4 1.391, C6 1.502, C13 1.394
C6: C5 1.502, O7 1.428, H19 1.091, H20 1.095
O7: C6 1.428, C8 1.399
C8: O7 1.399, O9 1.396, H21 1.093, H22 1.091
O9: C8 1.396, C10 1.415
C10: O9 1.415, C11 1.498, H23 1.093, H24 1.095
C11: C10 1.498, F12 1.387, H25 1.089, H26 1.091
F12: C11 1.387
C13: C5 1.394, C14 1.387, H27 1.083
C14: C2 1.397, C13 1.387, H28 1.082

# CO/C=C\c1cccc(C#N)c1

atom  x (Å)   y (Å)   z (Å)
C1    -2.893  -1.807  -1.445
O2    -1.748  -1.095  -0.998
C3    -0.572  -1.648  -1.370
C4    0.626   -1.199  -0.970
C5    0.936   -0.089  -0.074
C6    2.283   0.186   0.201
C7    2.655   1.221   1.048
C8    1.688   2.014   1.648
C9    0.343   1.751   1.381
C10   -0.670  2.562   1.995
N11   -1.485  3.219   2.491
C12   -0.038  0.715   0.530
H13   -3.758  -1.217  -1.159
H14   -2.875  -1.924  -2.530
H15   -2.946  -2.788  -0.971
H16   -0.644  -2.498  -2.039
H17   1.473   -1.742  -1.368
H18   3.047   -0.426  -0.261
H19   3.701   1.409   1.241
H20   1.958   2.820   2.312
H21   -1.083  0.537   0.340

Bonds of each atom but hydrogen, with their lengths:
C1: O2 1.420, H13 1.085, H14 1.091, H15 1.091
O2: C1 1.420, C3 1.352
C3: O2 1.352, C4 1.340, H16 1.084
C4: C3 1.340, C5 1.460, H17 1.082
C5: C4 1.460, C6 1.402, C12 1.400
C6: C5 1.402, C7 1.388, H18 1.082
C7: C6 1.388, C8 1.387, H19 1.080
C8: C7 1.387, C9 1.396, H20 1.079
C9: C8 1.396, C10 1.436, C12 1.394
C10: C9 1.436, N11 1.158
N11: C10 1.158
C12: C5 1.400, C9 1.394, H21 1.077

# COCN(C)/C=C\CF

atom  x (Å)   y (Å)   z (Å)
C1    -0.389  -0.018  -2.602
O2    0.201   -1.225  -2.160
C3    -0.323  -1.663  -0.928
N4    -0.020  -0.808  0.181
C5    1.381   -0.696  0.531
C6    -0.961  0.092   0.608
C7    -0.867  1.164   1.424
C8    0.339   1.736   2.074
F9    0.697   1.019   3.232
H10   0.035   0.203   -3.576
H11   -1.474  -0.125  -2.697
H12   -0.178  0.808   -1.920
H13   -1.410  -1.763  -0.992
H14   0.130   -2.639  -0.766
H15   1.893   0.075   -0.049
H16   1.862   -1.649  0.316
H17   1.484   -0.482  1.591
H18   -1.950  -0.149  0.237
H19   -1.811  1.630   1.667
H20   1.216   1.733   1.432
H21   0.146   2.756   2.397

Bonds of each atom but hydrogen, with their lengths:
C1: O2 1.414, H10 1.085, H11 1.094, H12 1.092
O2: C1 1.414, C3 1.409
C3: O2 1.409, N4 1.433, H13 1.093, H14 1.088
N4: C3 1.433, C5 1.448, C6 1.370
C5: N4 1.448, H15 1.092, H16 1.089, H17 1.086
C6: N4 1.370, C7 1.351, H18 1.083
C7: C6 1.351, C8 1.485, H19 1.080
C8: C7 1.485, F9 1.408, H20 1.087, H21 1.087
F9: C8 1.408

# O=[N+]([O-])c1nccc(CF)n1

atom  x (Å)   y (Å)   z (Å)
O1    1.267   2.767   1.984
N2    0.498   1.828   2.074
O3    -0.312  1.629   2.962
C4    0.553   0.820   0.986
N5    1.761   0.388   0.694
C6    1.790   -0.527  -0.279
C7    0.643   -0.956  -0.933
C8    -0.557  -0.396  -0.518
C9    -1.879  -0.749  -1.129
F10   -1.713  -1.692  -2.119
N11   -0.613  0.503   0.470
H12   2.764   -0.917  -0.539
H13   0.675   -1.687  -1.724
H14   -2.333  0.140   -1.564
H15   -2.543  -1.151  -0.365

Bonds of each atom but hydrogen, with their lengths:
O1: N2 1.217
N2: O1 1.217, O3 1.218, C4 1.484
O3: N2 1.218
C4: N2 1.484, N5 1.316, N11 1.314
N5: C4 1.316, C6 1.336
C6: N5 1.336, C7 1.388, H12 1.081
C7: C6 1.388, C8 1.388, H13 1.078
C8: C7 1.388, C9 1.499, N11 1.337
C9: C8 1.499, F10 1.377, H14 1.089, H15 1.089
F10: C9 1.377
N11: C4 1.314, C8 1.337

# C[S@](=O)[C@H]1C[C@@H]1N

atom  x (Å)   y (Å)   z (Å)
C1    0.304   -0.088  -2.559
S2    0.823   -0.995  -1.100
O3    -0.157  -2.095  -0.919
C4    0.383   0.269   0.080
C5    -1.055  0.390   0.498
C6    -0.044  -0.190  1.439
N7    0.376   0.632   2.542
H8    0.461   -0.740  -3.414
H9    -0.751  0.157   -2.452
H10   0.909   0.813   -2.656
H11   0.994   1.160   0.029
H12   -1.415  1.385   0.708
H13   -1.749  -0.307  0.050
H14   -0.105  -1.266  1.563
H15   1.289   0.348   2.870
H16   -0.265  0.529   3.318

Bonds of each atom but hydrogen, with their lengths:
C1: S2 1.795, H8 1.087, H9 1.088, H10 1.090
S2: C1 1.795, O3 1.484, C4 1.784
O3: S2 1.484
C4: S2 1.784, C5 1.502, C6 1.497, H11 1.082
C5: C4 1.502, C6 1.498, H12 1.079, H13 1.081
C6: C4 1.497, C5 1.498, N7 1.438, H14 1.085
N7: C6 1.438, H15 1.011, H16 1.012